**Calculated reaction enthalpies from bond strengths (isolated molecules, 298.15 K, bond dissociation enthalpies in kJ/mol, ±2 kJ/mol)**

C=Cc1cnccc1CC + hydrogen fluoride, F → CCF + 3-vinylpyridine, C=Cc1cccnc1; broken C-C in C=Cc1cnccc1CC 421.4, F-H in hydrogen fluoride, F 570.3; formed C-F in CCF 473.2, C-H in 3-vinylpyridine, C=Cc1cccnc1 466.7; ΔH 991.7 - 939.9 = 51.8 kJ/mol